## Conformers, calculated (gas phase, atoms numbered as in the SMILES, hydrogens last, ±0.1 kcal/mol)

### CN(C)CC(=O)O/N=C/P(C)C

{"conformer": "1", "shape": "C1-N2-C4-C5 66°; N2-C4-C5-O6 -2°; C4-C5-O7-N8 177°; C5-O7-N8-C9 174°; N8-C9-P10-C11 17°", "delta_e_kcal_per_mol": 0.00}
{"conformer": "2", "shape": "C1-N2-C4-C5 65°; N2-C4-C5-O6 3°; C4-C5-O7-N8 -178°; C5-O7-N8-C9 -179°; N8-C9-P10-C11 19°", "delta_e_kcal_per_mol": 0.02}
{"conformer": "3", "shape": "C1-N2-C4-C5 -65°; N2-C4-C5-O6 0°; C4-C5-O7-N8 -1°; C5-O7-N8-C9 180°; N8-C9-P10-C11 -121°", "delta_e_kcal_per_mol": 0.17}
{"conformer": "4", "shape": "C1-N2-C4-C5 -168°; N2-C4-C5-O6 1°; C4-C5-O7-N8 -179°; C5-O7-N8-C9 -177°; N8-C9-P10-C11 -121°", "delta_e_kcal_per_mol": 0.77}

### CN(C)CC(=O)O/N=C\P(C)C

{"conformer": "1", "shape": "C1-N2-C4-C5 173°; N2-C4-C5-O6 138°; C4-C5-O7-N8 178°; C5-O7-N8-C9 177°; N8-C9-P10-C11 163°", "delta_e_kcal_per_mol": 0.00}
{"conformer": "2", "shape": "C1-N2-C4-C5 -66°; N2-C4-C5-O6 1°; C4-C5-O7-N8 -2°; C5-O7-N8-C9 178°; N8-C9-P10-C11 163°", "delta_e_kcal_per_mol": 0.06}
{"conformer": "3", "shape": "C1-N2-C4-C5 62°; N2-C4-C5-O6 11°; C4-C5-O7-N8 -173°; C5-O7-N8-C9 -170°; N8-C9-P10-C11 61°", "delta_e_kcal_per_mol": 0.75}
{"conformer": "4", "shape": "C1-N2-C4-C5 -66°; N2-C4-C5-O6 75°; C4-C5-O7-N8 175°; C5-O7-N8-C9 -179°; N8-C9-P10-C11 -66°", "delta_e_kcal_per_mol": 1.25}
{"conformer": "5", "shape": "C1-N2-C4-C5 71°; N2-C4-C5-O6 -4°; C4-C5-O7-N8 175°; C5-O7-N8-C9 175°; N8-C9-P10-C11 -64°", "delta_e_kcal_per_mol": 1.40}